**Bond lengths and angles (calculated, gas phase, atoms numbered as in the SMILES, hydrogens last)**

C[C@H](CCO)OC(=O)CCF

bond,length (Å)
C1-C2,1.511
C2-C3,1.516
C3-C4,1.521
C4-O5,1.412
C2-O6,1.456
O6-C7,1.331
C7=O8,1.210
C7-C9,1.508
C9-C10,1.508
C10-F11,1.388

angle,value (degrees)
C1-C2-C3,112.8
C1-C2-O6,105.9
C3-C2-O6,109.7
C2-C3-C4,114.5
C3-C4-O5,112.6
C2-O6-C7,117.7
O6-C7-O8,125.0
O6-C7-C9,111.8
O8-C7-C9,123.2
C7-C9-C10,111.1
C9-C10-F11,108.9

C[C@H](CCO)OC(=O)COC(F)(F)F

bond,length (Å)
C1-C2,1.511
C2-C3,1.515
C3-C4,1.524
C4-O5,1.414
C2-O6,1.458
O6-C7,1.329
C7=O8,1.202
C7-C9,1.511
C9-O10,1.427
O10-C11,1.344
C11-F12,1.315
C11-F13,1.336
C11-F14,1.337

angle,value (degrees)
C1-C2-C3,113.4
C1-C2-O6,109.7
C3-C2-O6,106.0
C2-C3-C4,114.2
C3-C4-O5,113.6
C2-O6-C7,116.8
O6-C7-O8,126.0
O6-C7-C9,112.2
O8-C7-C9,121.8
C7-C9-O10,109.5
C9-O10-C11,114.7
O10-C11-F12,108.2
O10-C11-F13,112.3
O10-C11-F14,112.2

C[C@H](CCc1ccccc1)OC(=O)CO

bond,length (Å)
C1-C2,1.513
C2-C3,1.517
C3-C4,1.532
C4-C5,1.506
C5:C6,1.394
C6:C7,1.392
C7:C8,1.389
C8:C9,1.392
C9:C10,1.389
C2-O11,1.450
O11-C12,1.329
C12=O13,1.209
C12-C14,1.507
C14-O15,1.401
C10:C5,1.396

angle,value (degrees)
C1-C2-C3,113.3
C1-C2-O11,107.9
C3-C2-O11,106.8
C2-C3-C4,114.4
C3-C4-C5,114.7
C4-C5-C6,121.0
C4-C5-C10,120.5
C6-C5-C10,118.5
C5-C6-C7,120.9
C6-C7-C8,120.1
C7-C8-C9,119.5
C8-C9-C10,120.1
C9-C10-C5,120.9
C2-O11-C12,117.5

C[C@H](CCc1ccccc1)OC(=O)CS(C)(=O)=O

bond,length (Å)
C1-C2,1.512
C2-C3,1.513
C3-C4,1.532
C4-C5,1.505
C5:C6,1.396
C6:C7,1.390
C7:C8,1.392
C8:C9,1.390
C9:C10,1.392
C2-O11,1.457
O11-C12,1.329
C12=O13,1.207
C12-C14,1.508
C14-S15,1.789
S15-C16,1.762
S15=O17,1.432
S15=O18,1.433
C10:C5,1.394

angle,value (degrees)
C1-C2-C3,113.1
C1-C2-O11,108.8
C3-C2-O11,105.9
C2-C3-C4,113.8
C3-C4-C5,112.5
C4-C5-C6,120.4
C4-C5-C10,121.1
C6-C5-C10,118.5
C5-C6-C7,120.9
C6-C7-C8,120.1
C7-C8-C9,119.6
C8-C9-C10,120.1
C9-C10-C5,120.9
C2-O11-C12,116.3

C[C@H](CCl)OC(=O)C[C@H]1CO1

bond,length (Å)
C1-C2,1.508
C2-C3,1.518
C3-Cl4,1.781
C2-O5,1.446
O5-C6,1.346
C6=O7,1.203
C6-C8,1.508
C8-C9,1.498
C9-C10,1.460
C10-O11,1.431
O11-C9,1.428

angle,value (degrees)
C1-C2-C3,113.7
C1-C2-O5,106.4
C3-C2-O5,107.0
C2-C3-Cl4,110.4
C2-O5-C6,116.1
O5-C6-O7,124.2
O5-C6-C8,111.0
O7-C6-C8,124.8
C6-C8-C9,111.3
C8-C9-C10,120.6
C8-C9-O11,115.1
C10-C9-O11,59.4
C9-C10-O11,59.2
C10-O11-C9,61.4